Calculated conformers of OB(O)C[P@@H]Br (isolated molecules, atoms numbered as in the SMILES, hydrogens last, from a machine-learned potential, ±0.4 kJ/mol)

conformer,shape,relative energy (kJ/mol)
1,H7-O1-B2-O3 174°; O1-B2-O3-H8 -1°; O1-B2-C4-P5 61°; B2-C4-P5-Br6 -65°,0.00
2,H7-O1-B2-O3 176°; O1-B2-O3-H8 179°; O1-B2-C4-P5 57°; B2-C4-P5-Br6 -68°,13.23
3,H7-O1-B2-O3 3°; O1-B2-O3-H8 -3°; O1-B2-C4-P5 117°; B2-C4-P5-Br6 -44°,13.54
4,H7-O1-B2-O3 -1°; O1-B2-O3-H8 0°; O1-B2-C4-P5 60°; B2-C4-P5-Br6 -169°,16.68